## Reaction energies (calculated, gas phase, 298.15 K, ±4 kJ/mol)

reaction                                                           type                            reaction enthalpy (kJ/mol)  Gibbs energy of reaction (kJ/mol)
C#Cc1cc(OB(O)O)cnc1NC(=O)CC + O = C#Cc1cc(OB(O)O)cnc1N + CCC(=O)O  hydrolysis of the C(=O)-N bond  -9.5                        -18.7